Reaction thermochemistry, computed (gas phase, 298.15 K, from a machine-learned potential, ±0.02 eV)

reaction: type | reaction enthalpy (eV) | ΔG (eV)
C=CCCOB(O)O + C (methane) ⇌ C=CC (propene) + CCOB(O)O: exchange of groups with methane | 0.080 | 0.007
C=CCCOB(O)O + O (water) ⇌ CC(O)CCOB(O)O: addition of water to the C=C bond | -0.591 | -0.026
C=CCCOB(O)O + C (methane) ⇌ C=C (ethylene) + CCCOB(O)O: exchange of groups with methane | 0.201 | 0.171
C=CCCOB(O)O + Cl (hydrogen chloride) ⇌ OB(O)OCCCCCl: addition of hydrogen chloride to the C=C bond | -0.666 | -0.167
C=CCOB(O)O + O (water) ⇌ OCCCOB(O)O: addition of water to the C=C bond | -0.448 | 0.099
C=CCOB(O)O + C=CC=C (1,3-butadiene) ⇌ OB(O)OCC1CC=CCC1: Diels-Alder reaction with 1,3-butadiene | -1.779 | -1.129
C=CCOB(O)O + ClCl (chlorine) ⇌ C=CC(Cl)OB(O)O + Cl (hydrogen chloride): chlorination of a saturated carbon | -1.378 | -1.344
C=CCOB(O)O + [H][H] (hydrogen) ⇌ CCCOB(O)O: hydrogenation of the C=C bond | -1.369 | -0.997
CC#CCOB(O)O + C (methane) ⇌ C#CC (propyne) + CCOB(O)O: exchange of groups with methane | 0.101 | 0.090
CC#CCOB(O)O + ClCl (chlorine) ⇌ OB(O)OCC#CCCl + Cl (hydrogen chloride): chlorination of a saturated carbon | -1.043 | -1.000
CC#CCOB(O)O + [H][H] (hydrogen) ⇌ CC=CCOB(O)O: hydrogenation of the C#C bond to C=C | -1.772 | -1.351
CC#CCOB(O)O + ClCl (chlorine) ⇌ CC#CC(Cl)OB(O)O + Cl (hydrogen chloride): chlorination of a saturated carbon | -1.200 | -1.170
CC(=O)CCOB(O)O + [H][H] (hydrogen) ⇌ CC(O)CCOB(O)O: hydrogenation of the C=O bond | -0.614 | -0.197
CC(=O)CCOB(O)O + O (water) ⇌ CC(O)(O)CCOB(O)O: hydration of the carbonyl group | -0.176 | 0.303
CC(=O)CCOB(O)O + NO (hydroxylamine) ⇌ CC(CCOB(O)O)=NO + O (water): oxime formation | -0.442 | -0.388
CC(=O)COB(O)O + C#N (hydrogen cyanide) ⇌ CC(O)(C#N)COB(O)O: addition of hydrogen cyanide to the carbonyl group | -0.463 | 0.031
CC(=O)COB(O)O + NO (hydroxylamine) ⇌ CC(COB(O)O)=NO + O (water): oxime formation | -0.472 | -0.423
CC(=O)COB(O)O + [H][H] (hydrogen) ⇌ CC(O)COB(O)O: hydrogenation of the C=O bond | -0.730 | -0.340
CC(=O)COB(O)O + CO (methanol) ⇌ COC(C)(O)COB(O)O: addition of methanol to the carbonyl group | -0.499 | 0.105
CC(=O)NCOB(O)O + O (water) ⇌ CC(=O)O (acetic acid) + NCOB(O)O: hydrolysis of the C(=O)-N bond | 0.196 | 0.109
CC(=O)NCOB(O)O + ClCl (chlorine) ⇌ O=C(CCl)NCOB(O)O + Cl (hydrogen chloride): chlorination of a saturated carbon | -1.123 | -1.072
CC(=O)NCOB(O)O + ClCl (chlorine) ⇌ CC(=O)NC(Cl)OB(O)O + Cl (hydrogen chloride): chlorination of a saturated carbon | -1.201 | -1.227
CC(=O)NCOB(O)O + C (methane) ⇌ CC (ethane) + O=CNCOB(O)O: exchange of groups with methane | 0.419 | 0.410
CCCOB(O)O + ClCl (chlorine) ⇌ CC(Cl)COB(O)O + Cl (hydrogen chloride): chlorination of a saturated carbon | -1.356 | -1.319
CCCOB(O)O + C (methane) ⇌ CCC (propane) + COB(O)O: exchange of groups with methane | 0.247 | 0.166
CCCOB(O)O + ClCl (chlorine) ⇌ OB(O)OCCCCl + Cl (hydrogen chloride): chlorination of a saturated carbon | -1.259 | -1.218
COB(O)O + ClCl (chlorine) ⇌ OB(O)OCCl + Cl (hydrogen chloride): chlorination of a saturated carbon | -1.319 | -1.283
COC(=O)COB(O)O + O (water) ⇌ CO (methanol) + O=C(O)COB(O)O: hydrolysis of the C(=O)-O bond | 0.175 | 0.124
COC(=O)COB(O)O + ClCl (chlorine) ⇌ O=C(COB(O)O)OCCl + Cl (hydrogen chloride): chlorination of a saturated carbon | -1.251 | -1.216
COC(=O)COB(O)O + C (methane) ⇌ CCOB(O)O + COC=O (methyl formate): exchange of groups with methane | 0.256 | 0.163
COC(=O)COB(O)O + ClCl (chlorine) ⇌ COC(=O)C(Cl)OB(O)O + Cl (hydrogen chloride): chlorination of a saturated carbon | -1.185 | -1.165
COCCOB(O)O + ClCl (chlorine) ⇌ OB(O)OCCOCCl + Cl (hydrogen chloride): chlorination of a saturated carbon | -1.395 | -1.366
COCCOB(O)O + C (methane) ⇌ CCOB(O)O + COC (dimethyl ether): exchange of groups with methane | 0.216 | 0.123
COCCOB(O)O + ClCl (chlorine) ⇌ COC(Cl)COB(O)O + Cl (hydrogen chloride): chlorination of a saturated carbon | -1.459 | -1.448
COCCOB(O)O + C (methane) ⇌ CCOC + COB(O)O: exchange of groups with methane | 0.215 | 0.081
N#CCOB(O)O + ClCl (chlorine) ⇌ N#CC(Cl)OB(O)O + Cl (hydrogen chloride): chlorination of a saturated carbon | -1.119 | -1.095
N#CCOB(O)O + O (water) ⇌ NC(=O)COB(O)O: addition of water to the C≡N bond | -0.954 | -0.477
N#CCOB(O)O + C (methane) ⇌ CC#N (acetonitrile) + COB(O)O: exchange of groups with methane | -0.046 | -0.117
N#CCOB(O)O + C (methane) ⇌ C#N (hydrogen cyanide) + CCOB(O)O: exchange of groups with methane | 0.168 | 0.150
NCCOB(O)O + ClCl (chlorine) ⇌ NCC(Cl)OB(O)O + Cl (hydrogen chloride): chlorination of a saturated carbon | -1.439 | -1.408
NCCOB(O)O + C (methane) ⇌ CCN (ethylamine) + COB(O)O: exchange of groups with methane | 0.264 | 0.153
NCCOB(O)O + C (methane) ⇌ CCOB(O)O + CN (methylamine): exchange of groups with methane | 0.208 | 0.119
NCCOB(O)O + ClCl (chlorine) ⇌ NC(Cl)COB(O)O + Cl (hydrogen chloride): chlorination of a saturated carbon | -1.528 | -1.490